Reaction energies, calculated (isolated molecules, 298.15 K, machine-learned potential, ±2 kJ/mol)

reaction: heat of reaction (kJ/mol) | ΔG (kJ/mol)
O=CC1CC(S)OC1=O + hydrogen, [H][H] ⇌ O=C1OC(S)CC1CO: -85 | -47
O=[N+]([O-])CC(O)CO + hydrogen chloride, Cl ⇌ O=[N+]([O-])CC(O)CCl + water, O: -19 | -21
C#CCBr + bromoethane, CCBr ⇌ BrCC#CCBr + methane, C: -13 | -5
O=[N+]([O-])CCCSCCl + hydrogen chloride, Cl ⇌ CSCCC[N+](=O)[O-] + chlorine, ClCl: 114 | 110
BrC1CCC1Br ⇌ BrC1C=CC1 + hydrogen bromide, Br: 92 | 45
OCC=CF + hydrogen bromide, Br ⇌ OCC(Br)CF: -78 | -31
CC1CC(Cl)(CN)CO1 + hydrogen chloride, Cl ⇌ CC1CC(CN)CO1 + chlorine, ClCl: 137 | 134
CP(C)C(P)Cl + hydrogen chloride, Cl ⇌ CP(C)CP + chlorine, ClCl: 114 | 111
CC(C)C=C(N)C1CC1 ⇌ C=C(C)C=C(N)C1CC1 + hydrogen, [H][H]: 105 | 70
OB(O)COC=CC(O)O ⇌ O=CC=COCB(O)O + water, O: -1 | -46
CN=CP(C)CCl + hydrogen chloride, Cl ⇌ CN=CP(C)C + chlorine, ClCl: 112 | 110
CS(=O)[SiH2]OCCl + hydrogen chloride, Cl ⇌ CO[SiH2]S(C)=O + chlorine, ClCl: 128 | 123